## Computed tautomers (isolated molecules, 298.15 K, machine-learned potential, ±1.4 kJ/mol)

tautomer A	tautomer B	ΔH (A to B) (kJ/mol)	ΔG (A to B) (kJ/mol)
CC(=N)Cc1ccccc1	CC(N)=Cc1ccccc1	0.8	2.8
C=C(N)Cc1ccccc1	CC(N)=Cc1ccccc1	-15.0	-14.6
C=C(O)CC(C)C	CC(O)=CC(C)C	-2.1	-3.4
CC(=O)CC(C)C	CC(O)=CC(C)C	46.1	47.5
CC(=O)CC1CC1 ((2-oxopropyl)cyclopropane)	CC(O)=CC1CC1	34.7	38.9
C=C(O)CC1CC1	CC(O)=CC1CC1	-11.9	-12.0
CC(=O)C=CO	CC(O)=CC=O	0.7	2.7
C=C(O)CC=O	CC(O)=CC=O	-63.2	-60.1
CC(=O)CC=O	CC(O)=CC=O	-20.2	-13.3
C=C(O)C=CO	CC(O)=CC=O	-71.5	-70.7